# Vibrations (calculated, isolated molecules, harmonic)

## C#C[C@@H]1CCC[C@H](OC)O1, C8H12O2

Frequencies (harmonic, cm-1): 90, 114, 128, 134, 191, 249, 260, 326, 384, 414, 471, 495, 533, 550, 608, 645, 675, 844, 868, 907, 937, 951, 1017, 1061, 1075, 1115, 1118, 1143, 1182, 1187, 1208, 1225, 1260, 1286, 1329, 1344, 1355, 1379, 1394, 1410, 1430, 1479, 1484, 1489, 1497, 1504, 1522, 2184, 2907, 2968, 3016, 3029, 3052, 3058, 3094, 3103, 3106, 3114, 3155, 3464
Zero-point energy: 493.6 kJ/mol
Entropy at 298.15 K (vibrations below 60 cm^-1 counted as 60): 407.4 J/(mol K)
Rotational constants (GHz): 1.893, 1.038, 0.705

## O=S(=O)(Nc1nn[nH]n1)c1cccc(S)n1, C6H6N6O2S2

Frequencies (harmonic, cm-1): 16, 30, 43, 110, 126, 130, 174, 246, 251, 270, 292, 317, 350, 371, 409, 439, 464, 502, 543, 564, 600, 630, 673, 720, 741, 766, 806, 815, 832, 910, 918, 923, 1002, 1011, 1037, 1068, 1101, 1157, 1162, 1176, 1183, 1191, 1223, 1266, 1296, 1298, 1418, 1433, 1451, 1466, 1531, 1591, 1600, 1628, 2718, 3197, 3211, 3236, 3595, 3666
Zero-point energy: 376.2 kJ/mol
Entropy at 298.15 K (vibrations below 60 cm^-1 counted as 60): 496.4 J/(mol K)
Rotational constants (GHz): 0.556, 0.366, 0.293

## C[C@@H](c1ncno1)c1cccc(C(=O)O)c1P(C)C, C13H15N2O3P

Frequencies (harmonic, cm-1): 18, 28, 35, 60, 72, 78, 134, 138, 161, 163, 189, 190, 214, 223, 234, 253, 280, 298, 304, 326, 397, 420, 446, 482, 528, 591, 617, 648, 650, 658, 688, 718, 734, 750, 770, 784, 803, 829, 834, 877, 898, 917, 921, 933, 944, 968, 970, 993, 1003, 1024, 1065, 1099, 1107, 1142, 1152, 1188, 1197, 1226, 1238, 1265, 1274, 1291, 1314, 1327, 1329, 1379, 1397, 1417, 1463, 1466, 1472, 1483, 1488, 1496, 1497, 1499, 1526, 1613, 1619, 1628, 1798, 3036, 3042, 3048, 3062, 3119, 3121, 3132, 3135, 3151, 3152, 3172, 3196, 3211, 3273, 3762
Zero-point energy: 695.4 kJ/mol
Entropy at 298.15 K (vibrations below 60 cm^-1 counted as 60): 589.8 J/(mol K)
Rotational constants (GHz): 0.623, 0.225, 0.199